## Computed reaction energies (isolated molecules, 298.15 K, from a machine-learned potential, ±3 kJ/mol)

reaction,type,ΔH (kJ/mol),Gibbs energy of reaction (kJ/mol),log10 K
CC(C)(C)c1nc(C(N)=O)c[nH]1 + ClCl → CC(C)(C)c1nc(C(N)=O)c(Cl)[nH]1 + Cl,chlorination of the aromatic ring,-103.1,-101.3,17.7
CC(C)(C)c1nc(C(N)=O)c[nH]1 + O[N+](=O)[O-] → CC(C)(C)c1nc(C(N)=O)c([N+](=O)[O-])[nH]1 + O,nitration of the aromatic ring with nitric acid,-90.6,-83.0,14.5
CC(C)(C)c1nc(C(N)=O)c[nH]1 + C → Cc1c[nH]c(C(C)(C)C)n1 + NC=O,exchange of groups with methane,51.9,41.1,-7.2
CC(C)(C)c1nc(C(N)=O)c[nH]1 + ClCl → CC(C)(CCl)c1nc(C(N)=O)c[nH]1 + Cl,chlorination of a saturated carbon,-122.5,-118.8,20.8
CC(C)(C)c1nc(C(N)=O)c[nH]1 + O → CC(C)(C)c1nc(C(=O)O)c[nH]1 + N,hydrolysis of the C(=O)-N bond,13.7,16.3,-2.8
CC(C)(C)c1nc(CO)c[nH]1 + O[N+](=O)[O-] → CC(C)(C)c1nc(CO)c([N+](=O)[O-])[nH]1 + O,nitration of the aromatic ring with nitric acid,-126.5,-117.5,20.6
CC(C)(C)c1nc(CO)c[nH]1 + ClCl → CC(C)(C)c1nc(CO)c(Cl)[nH]1 + Cl,chlorination of the aromatic ring,-110.0,-108.0,18.9
CC(C)(C)c1nc(CO)c[nH]1 + ClCl → CC(C)(CCl)c1nc(CO)c[nH]1 + Cl,chlorination of a saturated carbon,-121.7,-118.1,20.7
CC(C)(C)c1nc(CO)c[nH]1 → CC(C)(C)c1nc(C=O)c[nH]1 + [H][H],loss of hydrogen from the alcohol,60.7,25.7,-4.5
CC(C)(C)c1nc(CO)c[nH]1 + C → CC + CC(C)c1nc(CO)c[nH]1,exchange of groups with methane,21.6,15.0,-2.6
CC(C)(C)c1nc(CO)c[nH]1 + ClCl → CC(C)(C)c1nc(C(O)Cl)c[nH]1 + Cl,chlorination of a saturated carbon,-142.5,-138.1,24.2
CC(C)(C)c1nc(CO)c[nH]1 + C → CC(C)C + Cc1nc(CO)c[nH]1,exchange of groups with methane,19.1,7.6,-1.3
CC(C)(C)c1nc(Cl)c[nH]1 + C → CC(C)C + Cc1nc(Cl)c[nH]1,exchange of groups with methane,18.1,7.3,-1.3
CC(C)(C)c1nc(Cl)c[nH]1 + O[N+](=O)[O-] → CC(C)(C)c1nc(Cl)c([N+](=O)[O-])[nH]1 + O,nitration of the aromatic ring with nitric acid,-112.1,-105.6,18.5
CC(C)(C)c1nc(Cl)c[nH]1 + ClCl → CC(C)(CCl)c1nc(Cl)c[nH]1 + Cl,chlorination of a saturated carbon,-123.5,-119.8,21.0
CC(C)(C)c1nc(Cl)c[nH]1 + ClCl → CC(C)(C)c1nc(Cl)c(Cl)[nH]1 + Cl,chlorination of the aromatic ring,-107.1,-105.3,18.4
CC(C)(C)c1nc(F)c[nH]1 + ClCl → CC(C)(C)c1nc(F)c(Cl)[nH]1 + Cl,chlorination of the aromatic ring,-103.2,-101.6,17.8
CC(C)(C)c1nc(F)c[nH]1 + O[N+](=O)[O-] → CC(C)(C)c1nc(F)c([N+](=O)[O-])[nH]1 + O,nitration of the aromatic ring with nitric acid,-112.8,-106.6,18.7
CC(C)(C)c1nc(F)c[nH]1 + ClCl → CC(C)(CCl)c1nc(F)c[nH]1 + Cl,chlorination of a saturated carbon,-123.4,-119.6,21.0
CC(C)(C)c1nc(F)c[nH]1 + C → CC + CC(C)c1nc(F)c[nH]1,exchange of groups with methane,19.2,13.0,-2.3
CC(C)(C)c1nc(F)c[nH]1 + C → CC(C)C + Cc1nc(F)c[nH]1,exchange of groups with methane,17.8,7.1,-1.3
CC(C)(C)c1nc(S(C)(=O)=O)c[nH]1 + C → CC(C)C + Cc1nc(S(C)(=O)=O)c[nH]1,exchange of groups with methane,19.9,8.4,-1.5
CC(C)(C)c1nc(S(C)(=O)=O)c[nH]1 + O[N+](=O)[O-] → CC(C)(C)c1nc(S(C)(=O)=O)c([N+](=O)[O-])[nH]1 + O,nitration of the aromatic ring with nitric acid,-89.8,-82.6,14.5
CC(C)(C)c1nc(S(C)(=O)=O)c[nH]1 + ClCl → CC(C)(C)c1nc(S(=O)(=O)CCl)c[nH]1 + Cl,chlorination of a saturated carbon,-99.2,-96.1,16.8
CC(C)(C)c1nc(S(C)(=O)=O)c[nH]1 + ClCl → CC(C)(C)c1nc(S(C)(=O)=O)c(Cl)[nH]1 + Cl,chlorination of the aromatic ring,-97.8,-95.0,16.7
CC(C)(C)c1nc(S(C)(=O)=O)c[nH]1 + ClCl → CC(C)(CCl)c1nc(S(C)(=O)=O)c[nH]1 + Cl,chlorination of a saturated carbon,-121.8,-118.0,20.7
CC(C)(C)c1nc(S)c[nH]1 + ClCl → CC(C)(C)c1nc(S)c(Cl)[nH]1 + Cl,chlorination of the aromatic ring,-108.7,-109.0,19.1
CC(C)(C)c1nc(S)c[nH]1 + O[N+](=O)[O-] → CC(C)(C)c1nc(S)c([N+](=O)[O-])[nH]1 + O,nitration of the aromatic ring with nitric acid,-130.9,-121.6,21.3
CC(C)(C)c1nc(S)c[nH]1 + ClCl → CC(C)(CCl)c1nc(S)c[nH]1 + Cl,chlorination of a saturated carbon,-123.5,-119.7,21.0